## Reaction enthalpies from bond strengths, calculated (gas phase, 298.15 K, bond dissociation enthalpies in kJ/mol, from a machine-learned potential, ±2 kJ/mol)

COC1CC(=O)N(C(F)(F)F)C1 + [H][H] → CO + O=C1CCCN1C(F)(F)F: ΔH -61 kJ/mol
  broken: O-C in COC1CC(=O)N(C(F)(F)F)C1 355, H-H in [H][H] 435
  formed: O-H in CO 438, C-H in O=C1CCCN1C(F)(F)F 413

COC1CC(=O)N(Cc2ccccc2)C1 + [H][H] → c1ccccc1 + COC1CC(=O)N(C)C1: ΔH -23 kJ/mol
  broken: C-C in COC1CC(=O)N(Cc2ccccc2)C1 403, H-H in [H][H] 435
  formed: C-H in c1ccccc1 471, C-H in COC1CC(=O)N(C)C1 390